## Computed geometry and vibrations (isolated molecules, Å, at the energy minimum)

### CN(COC(F)(F)F)c1[nH]ncc1/C=N\O, C7H9F3N4O2

25
CN(COC(F)(F)F)c1[nH]ncc1/C=N\O C7H9F3N4O2
C 1.522 -0.190 -2.335
H -0.840 -2.444 -0.993
C -0.152 0.125 1.825
C -0.168 -2.128 -1.781
O 0.785 -2.515 -3.746
H 0.815 -0.341 1.994
F -0.902 1.825 3.949
N 1.882 0.945 -1.754
H -2.649 -0.039 1.052
F 0.422 3.332 3.161
N -0.632 -0.186 0.541
H -0.875 -0.176 2.579
C 0.286 -0.035 -0.511
H -2.040 1.367 0.154
N 1.108 1.028 -0.654
H 1.992 -0.502 -3.248
H 1.186 1.816 -0.035
F 1.204 1.437 3.834
H -2.321 -0.173 -0.681
H 0.724 -3.216 -4.398
N -0.098 -2.960 -2.753
C 0.187 2.033 3.200
O 0.036 1.584 1.949
C 0.516 -0.866 -1.597
C -1.988 0.280 0.248

Vibrational wavenumbers, cm⁻¹: 14, 23, 49, 71, 95, 132, 142, 169, 180, 189, 203, 220, 333, 397, 403, 432, 441, 450, 525, 572, 595, 597, 622, 628, 648, 704, 712, 748, 846, 870, 900, 921, 929, 958, 977, 987, 1087, 1123, 1139, 1156, 1193, 1210, 1249, 1257, 1285, 1304, 1327, 1335, 1370, 1390, 1407, 1438, 1452, 1468, 1497, 1516, 1521, 1535, 1619, 1707, 3030, 3088, 3110, 3148, 3160, 3179, 3296, 3656, 3843
Zero-point energy: 477 kJ/mol
Entropy at 298.15 K (vibrations below 60 cm^-1 counted as 60): 520.4 J/(mol K)
Rotational constants (GHz): 1.318, 0.234, 0.215

### CN(COC(F)(F)F)c1ccc(B(O)O)c(/C(Cl)=N/O)c1, C10H11BClF3N2O4

32
CN(COC(F)(F)F)c1ccc(B(O)O)c(/C(Cl)=N/O)c1 C10H11BClF3N2O4
O 3.322 -1.005 4.146
C -1.022 0.813 1.254
C 2.237 -0.735 2.215
O -1.208 0.774 -3.207
H 3.082 -0.862 5.066
C 0.809 -1.470 -2.616
F -2.792 0.659 -4.765
O -0.604 0.756 4.491
H 0.531 -1.725 -3.635
H 1.675 -1.431 -0.291
H -1.783 1.464 1.667
F -1.895 2.548 -4.231
C -1.457 -0.584 -2.708
H -1.559 -1.235 -3.571
H 1.209 -2.364 -2.142
H 1.589 -0.707 -2.649
H -1.145 0.003 4.258
C -0.226 -0.474 -0.630
H 1.582 2.427 2.998
C 0.907 -0.798 0.123
C 0.097 0.497 2.029
H -2.382 -0.572 -2.138
O 1.055 2.169 3.754
N 2.163 -0.661 3.485
C 1.059 -0.329 1.424
F -3.259 1.570 -2.879
Cl 3.664 -1.268 1.401
N -0.377 -1.000 -1.918
C -1.188 0.359 -0.048
H -2.053 0.689 -0.603
C -2.263 1.372 -3.759
B 0.230 1.119 3.477

Vibrational wavenumbers, cm⁻¹: 18, 22, 23, 33, 64, 76, 92, 99, 109, 118, 134, 177, 191, 217, 237, 265, 276, 283, 337, 361, 388, 417, 428, 441, 453, 462, 486, 502, 529, 548, 561, 566, 612, 627, 647, 653, 654, 669, 696, 710, 757, 826, 836, 874, 885, 974, 980, 988, 1006, 1021, 1025, 1040, 1085, 1117, 1152, 1167, 1176, 1191, 1238, 1254, 1281, 1290, 1304, 1315, 1358, 1370, 1403, 1416, 1422, 1443, 1464, 1481, 1498, 1533, 1542, 1545, 1596, 1654, 1668, 3028, 3095, 3099, 3144, 3156, 3169, 3218, 3232, 3817, 3896, 3899
Zero-point energy: 593 kJ/mol
Entropy at 298.15 K (vibrations below 60 cm^-1 counted as 60): 628.0 J/(mol K)
Rotational constants (GHz): 0.513, 0.126, 0.108

### CN(COC(F)(F)F)c1ccc(B(O)O)c(/C(Cl)=N\O)c1, C10H11BClF3N2O4

32
CN(COC(F)(F)F)c1ccc(B(O)O)c(/C(Cl)=N\O)c1 C10H11BClF3N2O4
H 1.387 -3.000 -0.173
C 2.930 1.553 0.343
C 1.546 -0.877 -0.137
C 0.569 3.721 1.666
F -0.371 4.307 2.385
H -1.022 -5.424 -0.369
H 2.965 1.076 1.323
H 3.257 2.583 0.457
N 1.583 1.547 -0.195
H 3.626 1.043 -0.324
H -3.780 -2.163 1.592
B -1.215 -3.495 -0.734
C -0.501 0.328 -0.489
H 0.283 2.665 -1.342
O -2.999 -1.944 1.078
H 2.608 -0.907 0.053
C -0.524 -2.111 -0.528
C -1.184 -0.876 -0.618
C 0.943 2.762 -0.486
O 0.022 3.257 0.541
C 0.848 -2.068 -0.267
N -3.559 -1.238 0.003
F 1.541 4.621 1.436
O -2.324 -3.565 -1.527
C -2.655 -0.786 -0.771
C 0.882 0.347 -0.271
H -2.735 -4.427 -1.588
H -1.066 1.248 -0.522
Cl -3.247 0.112 -2.124
H 1.684 3.534 -0.669
O -0.617 -4.583 -0.159
F 1.123 2.760 2.417

Vibrational wavenumbers, cm⁻¹: 15, 18, 26, 34, 63, 73, 97, 112, 126, 132, 144, 171, 209, 225, 258, 269, 285, 297, 316, 331, 396, 409, 415, 437, 448, 462, 475, 490, 498, 526, 533, 552, 593, 602, 640, 652, 662, 683, 700, 719, 763, 822, 837, 861, 887, 952, 960, 979, 982, 1000, 1006, 1029, 1084, 1114, 1153, 1171, 1178, 1184, 1224, 1243, 1287, 1293, 1303, 1320, 1365, 1380, 1391, 1402, 1412, 1444, 1469, 1476, 1497, 1522, 1534, 1556, 1601, 1653, 1680, 3027, 3089, 3105, 3146, 3168, 3189, 3207, 3217, 3834, 3877, 3881
Zero-point energy: 591 kJ/mol
Entropy at 298.15 K (vibrations below 60 cm^-1 counted as 60): 624.0 J/(mol K)
Rotational constants (GHz): 0.465, 0.154, 0.135

### CN(COC(F)(F)F)c1ccccc1NS(=O)(=O)c1cncs1, C12H12F3N3O3S2

35
CN(COC(F)(F)F)c1ccccc1NS(=O)(=O)c1cncs1 C12H12F3N3O3S2
C -1.990 0.151 1.210
O -0.072 -3.412 -2.197
H 0.209 1.953 -3.801
F -0.105 4.456 1.376
S 0.946 -2.643 -1.569
C 0.765 3.484 1.168
H -0.046 0.960 3.204
C -0.783 -1.684 0.211
C 0.996 -1.086 -2.362
S -0.397 -0.239 -2.890
C -0.781 -0.476 0.920
H -4.111 -2.044 -0.255
C -1.985 -2.252 -0.205
H 1.954 1.420 0.874
F 1.527 3.367 2.268
C 0.619 0.197 2.791
O 0.097 2.364 0.887
C 0.925 1.186 0.609
H 0.836 1.000 -0.458
C 2.120 -0.336 -2.581
N 0.485 0.056 1.342
N 0.461 -2.321 -0.033
O 2.291 -3.089 -1.460
F 1.587 3.855 0.180
H 0.393 -0.758 3.258
H -4.122 0.091 1.002
H -1.983 1.082 1.757
C 0.625 1.060 -3.360
H -1.969 -3.189 -0.739
C -3.188 -0.406 0.780
H 1.647 0.471 3.025
H 3.120 -0.660 -2.341
N 1.902 0.888 -3.150
C -3.181 -1.602 0.072
H 1.207 -1.845 0.468

Vibrational wavenumbers, cm⁻¹: 11, 20, 29, 42, 50, 57, 67, 98, 109, 138, 151, 177, 180, 209, 227, 234, 289, 300, 320, 354, 375, 394, 407, 441, 456, 496, 501, 540, 560, 573, 583, 593, 613, 621, 627, 646, 662, 693, 713, 763, 771, 774, 786, 826, 849, 860, 886, 892, 911, 945, 970, 973, 996, 1005, 1060, 1077, 1087, 1118, 1138, 1149, 1173, 1178, 1183, 1209, 1218, 1248, 1254, 1274, 1296, 1308, 1314, 1323, 1333, 1385, 1399, 1410, 1444, 1451, 1467, 1495, 1498, 1502, 1518, 1522, 1537, 1635, 1651, 3025, 3091, 3103, 3142, 3164, 3191, 3204, 3214, 3229, 3230, 3241, 3484
Zero-point energy: 652 kJ/mol
Entropy at 298.15 K (vibrations below 60 cm^-1 counted as 60): 636.0 J/(mol K)
Rotational constants (GHz): 0.326, 0.176, 0.148

### CN(COC(F)(F)F)c1cnc(/C=N/O)[nH]1, C7H9F3N4O2

25
CN(COC(F)(F)F)c1cnc(/C=N/O)[nH]1 C7H9F3N4O2
O 0.307 2.733 -0.333
H 0.439 -2.195 -0.018
H 1.410 1.188 1.630
H 2.823 0.846 0.608
N 0.997 0.453 -0.323
H -3.191 -3.370 0.329
C 0.966 1.649 -1.071
O -1.916 -5.382 0.524
N -0.320 -1.536 -0.003
C -1.641 -1.855 0.087
H 0.383 1.503 -1.975
F 2.173 3.734 0.356
H 1.980 1.964 -1.304
H -1.186 -6.003 0.576
F 0.277 4.759 0.413
C -0.245 -0.176 -0.163
F 1.260 4.388 -1.471
N -2.407 -0.790 -0.012
H 1.900 -0.485 1.313
C 0.989 3.876 -0.263
C -1.543 0.270 -0.159
H -1.890 1.284 -0.245
N -1.271 -4.158 0.352
C 1.825 0.510 0.882
C -2.120 -3.207 0.270

Vibrational wavenumbers, cm⁻¹: 16, 26, 47, 72, 98, 103, 132, 160, 178, 194, 221, 276, 339, 362, 404, 423, 439, 446, 466, 488, 553, 566, 618, 621, 645, 690, 704, 729, 824, 848, 851, 955, 956, 988, 1004, 1020, 1046, 1086, 1150, 1166, 1175, 1179, 1209, 1260, 1272, 1293, 1319, 1325, 1383, 1415, 1436, 1449, 1466, 1483, 1494, 1505, 1520, 1555, 1623, 1682, 3031, 3096, 3113, 3146, 3169, 3169, 3273, 3656, 3843
Zero-point energy: 475 kJ/mol
Entropy at 298.15 K (vibrations below 60 cm^-1 counted as 60): 524.2 J/(mol K)
Rotational constants (GHz): 1.763, 0.187, 0.178

### CN(COC(F)(F)F)c1cncnc1CN, C8H11F3N4O

27
CN(COC(F)(F)F)c1cncnc1CN C8H11F3N4O
C 1.076 -2.047 2.452
C 0.747 3.052 -0.768
H 2.508 -1.284 -0.336
F 0.136 3.607 -1.828
N 0.058 -0.417 -1.153
F 1.924 3.636 -0.623
H 1.031 -1.847 -2.317
N -0.204 -1.728 2.271
H 1.339 -2.459 3.417
N 2.057 -1.928 1.563
H -3.257 0.644 1.429
H -0.959 1.159 -0.272
N -2.268 0.437 1.483
C 1.715 -1.392 0.391
H -2.025 0.431 2.466
F -0.004 3.351 0.297
H -2.564 -1.692 1.405
H -0.731 1.255 -2.056
H -2.254 -0.876 -0.140
C 0.417 -0.985 0.094
H 1.880 -0.286 -2.269
O 0.932 1.740 -0.918
C -2.003 -0.890 0.919
C 0.900 -0.768 -2.290
C -0.293 0.955 -1.106
C -0.545 -1.211 1.088
H 0.387 -0.458 -3.199

Vibrational wavenumbers, cm⁻¹: 8, 36, 40, 94, 100, 118, 143, 189, 198, 221, 261, 296, 315, 345, 379, 415, 441, 447, 496, 529, 572, 599, 621, 627, 627, 704, 739, 815, 859, 879, 882, 940, 991, 995, 1000, 1010, 1062, 1086, 1129, 1157, 1166, 1184, 1187, 1208, 1247, 1263, 1267, 1286, 1300, 1322, 1351, 1389, 1428, 1446, 1460, 1475, 1498, 1498, 1518, 1534, 1540, 1603, 1620, 1658, 3026, 3031, 3072, 3102, 3102, 3140, 3147, 3190, 3196, 3496, 3582
Zero-point energy: 544 kJ/mol
Entropy at 298.15 K (vibrations below 60 cm^-1 counted as 60): 513.3 J/(mol K)
Rotational constants (GHz): 0.797, 0.339, 0.311